**Bonds broken and formed, calculated (gas phase, 298.15 K, bond dissociation enthalpies in kcal/mol, machine-learned potential, ±0.5 kcal/mol)**

CCCC(=O)OCO + water, O -> hydrogen peroxide, OO + CCCC(=O)OC; broken O-C in CCCC(=O)OCO 100.6, O-H in water, O 118.6; formed O-O in hydrogen peroxide, OO 50.1, C-H in CCCC(=O)OC 99.3; ΔH 219.2 - 149.4 = 69.8 kcal/mol